**Vibrations of OCC/C=C\[C@H]1C[C@H]1Cl, C7H11ClO, calculated (gas phase, harmonic)**

Frequencies (harmonic, cm-1): 23, 56, 111, 154, 190, 266, 285, 359, 408, 428, 458, 576, 597, 674, 772, 818, 827, 865, 912, 934, 996, 1000, 1024, 1060, 1070, 1090, 1109, 1122, 1167, 1208, 1223, 1243, 1289, 1322, 1342, 1362, 1386, 1420, 1458, 1486, 1491, 1517, 1703, 3010, 3048, 3099, 3107, 3146, 3149, 3171, 3186, 3210, 3241, 3789
Zero-point energy: 105.7 kcal/mol
Entropy at 298.15 K (vibrations below 60 cm^-1 counted as 60): 409.3 J/(mol K)
Rotational constants (GHz): 2.068, 0.887, 0.739